# Reaction thermochemistry (calculated, gas phase, 298.15 K, ±0.03 eV)

reaction                                                                                 ΔH (eV)  Gibbs energy of reaction (eV)
NC(=O)c1cc(F)on1 + methane, C → Cc1cc(F)on1 + formamide, NC=O                            0.269    0.165
NC(=O)c1cc(F)on1 + chlorine, ClCl → NC(=O)c1noc(F)c1Cl + hydrogen chloride, Cl           -0.874   -0.852
NC(=O)c1cc(F)on1 + water, O → ammonia, N + O=C(O)c1cc(F)on1                              0.257    0.278
NC(=O)c1cc(F)on1 + nitric acid, O[N+](=O)[O-] → NC(=O)c1noc(F)c1[N+](=O)[O-] + water, O  -0.624   -0.560
NC(=O)c1ccno1 + nitric acid, O[N+](=O)[O-] → NC(=O)c1cc([N+](=O)[O-])no1 + water, O      -0.869   -0.818
NC(=O)c1ccno1 + chlorine, ClCl → NC(=O)c1oncc1Cl + hydrogen chloride, Cl                 -0.980   -0.963
NC(=O)c1ccno1 + water, O → ammonia, N + O=C(O)c1ccno1                                    0.208    0.221
NC(=O)c1ccno1 + nitric acid, O[N+](=O)[O-] → NC(=O)c1oncc1[N+](=O)[O-] + water, O        -0.843   -0.762
NCc1cc(Br)on1 + nitric acid, O[N+](=O)[O-] → NCc1noc(Br)c1[N+](=O)[O-] + water, O        -1.005   -0.917
NCc1cc(Br)on1 + chlorine, ClCl → NC(Cl)c1cc(Br)on1 + hydrogen chloride, Cl               -1.367   -1.335
NCc1cc(Br)on1 + chlorine, ClCl → NCc1noc(Br)c1Cl + hydrogen chloride, Cl                 -1.073   -1.055
NCc1cc(CO)on1 + chlorine, ClCl → NCc1noc(CO)c1Cl + hydrogen chloride, Cl                 -1.102   -1.088
NCc1cc(CO)on1 + chlorine, ClCl → NC(Cl)c1cc(CO)on1 + hydrogen chloride, Cl               -1.386   -1.353
NCc1cc(CO)on1 + chlorine, ClCl → NCc1cc(C(O)Cl)on1 + hydrogen chloride, Cl               -1.335   -1.297
NCc1cc(CO)on1 → NCc1cc(C=O)on1 + hydrogen, [H][H]                                        0.778    0.415
NCc1cc(N)no1 + nitric acid, O[N+](=O)[O-] → NCc1onc(N)c1[N+](=O)[O-] + water, O          -1.274   -1.184
NCc1cc(N)no1 + chlorine, ClCl → NCc1onc(N)c1Cl + hydrogen chloride, Cl                   -1.138   -1.120
NCc1cc(N)no1 + chlorine, ClCl → Nc1cc(C(N)Cl)on1 + hydrogen chloride, Cl                 -1.366   -1.331
NCc1cc(N)no1 + methane, C → methylamine, CN + Cc1cc(N)no1                                0.144    0.058
NCc1ccno1 + methane, C → methylamine, CN + Cc1ccno1                                      0.139    0.057
NCc1ccno1 + chlorine, ClCl → NC(Cl)c1ccno1 + hydrogen chloride, Cl                       -1.364   -1.330
NCc1ccno1 + nitric acid, O[N+](=O)[O-] → NCc1oncc1[N+](=O)[O-] + water, O                -1.121   -1.045
NCc1ccno1 + chlorine, ClCl → NCc1oncc1Cl + hydrogen chloride, Cl                         -1.080   -1.061